## Tautomeric equilibria (calculated, gas phase, 298.15 K, machine-learned potential, ±2 kJ/mol)

{"tautomer_a": "NC(=O)C1CCN(F)C(=O)C1", "tautomer_b": "N=C(O)C1C=C(O)N(F)CC1", "delta_h_a_to_b_kj_per_mol": 109.6, "delta_g_a_to_b_kj_per_mol": 109.5}
{"tautomer_a": "NC(=O)C1CCN(F)C(=O)C1", "tautomer_b": "NC(=O)C1C=C(O)N(F)CC1", "delta_h_a_to_b_kj_per_mol": 60.1, "delta_g_a_to_b_kj_per_mol": 57.4}
{"tautomer_a": "NC(=O)C1CCN(F)C(=O)C1", "tautomer_b": "NC(O)=C1CCN(F)C(=O)C1", "delta_h_a_to_b_kj_per_mol": 100.7, "delta_g_a_to_b_kj_per_mol": 97.7}
{"tautomer_a": "NC(=O)C1CCN(F)C(=O)C1", "tautomer_b": "NC(O)=C1C=C(O)N(F)CC1", "delta_h_a_to_b_kj_per_mol": 134.3, "delta_g_a_to_b_kj_per_mol": 131.5}
{"tautomer_a": "NC(=O)C1CCN(S)C(=O)C1", "tautomer_b": "NC(O)=C1CCN(S)C(=O)C1", "delta_h_a_to_b_kj_per_mol": 100.0, "delta_g_a_to_b_kj_per_mol": 97.1}
{"tautomer_a": "NC(=O)C1CCN(S)C(=O)C1", "tautomer_b": "N=C(O)C1C=C(O)N(S)CC1", "delta_h_a_to_b_kj_per_mol": 120.5, "delta_g_a_to_b_kj_per_mol": 123.2}
{"tautomer_a": "NC(=O)C1CCN(S)C(=O)C1", "tautomer_b": "NC(O)=C1C=C(O)N(S)CC1", "delta_h_a_to_b_kj_per_mol": 150.6, "delta_g_a_to_b_kj_per_mol": 152.7}
{"tautomer_a": "NC(=O)C1CCN(S)C(=O)C1", "tautomer_b": "NC(=O)C1C=C(O)N(S)CC1", "delta_h_a_to_b_kj_per_mol": 72.1, "delta_g_a_to_b_kj_per_mol": 72.7}